Electron affinities of radicals (computed, gas phase, 298.15 K, ±0.6 kcal/mol)

radical,anion,electron affinity (kcal/mol)
CS[CH]C(=O)c1cccc(C(C)=O)c1,CS[CH-]C(=O)c1cccc(C(C)=O)c1,51.2
[CH2]C(=O)c1cccc(C(=O)CSC)c1,[CH2-]C(=O)c1cccc(C(=O)CSC)c1,54.0
[NH]C(=O)c1ccc2cccc(C(N)=O)c2c1,[NH-]C(=O)c1ccc2cccc(C(N)=O)c2c1,77.0
[NH]C(=O)c1cccc2ccc(C(N)=O)cc12,[NH-]C(=O)c1cccc2ccc(C(N)=O)cc12,81.1
NCC1CCC([S])C1,NCC1CCC([S-])C1,50.7
CSc1nccc(C([O])=O)n1,CSc1nccc(C(=O)[O-])n1,91.7
COC(=O)[CH]OC(=O)C(O)OC(C)=O,COC(=O)[CH-]OC(=O)C(O)OC(C)=O,54.4
COC(=O)COC(=O)[C](O)OC(C)=O,COC(=O)COC(=O)[C-](O)OC(C)=O,37.6
[CH2]C(=O)OC(O)C(=O)OCC(=O)OC,[CH2-]C(=O)OC(O)C(=O)OCC(=O)OC,56.8